Calculated conformers of COC[C@@H](O)CC(N)=O (isolated molecules, atoms numbered as in the SMILES, hydrogens last, machine-learned potential, ±0.4 kJ/mol):

conformer: shape | ΔE (kJ/mol)
1: C1-O2-C3-C4 -176°; O2-C3-C4-O5 56°; C3-C4-O5-H16 -44°; C3-C4-C6-C7 -53°; C4-C6-C7-N8 -63°; hydrogen bond O5-H···O2 2.19 Å; hydrogen bond N8-H···O5 2.12 Å | 0.00
2: C1-O2-C3-C4 -174°; O2-C3-C4-O5 56°; C3-C4-O5-H16 -47°; C3-C4-C6-C7 170°; C4-C6-C7-N8 38°; hydrogen bond O5-H···O2 2.19 Å; hydrogen bond N8-H···O5 2.02 Å | 0.26
3: C1-O2-C3-C4 -177°; O2-C3-C4-O5 -180°; C3-C4-O5-H16 83°; C3-C4-C6-C7 -59°; C4-C6-C7-N8 128°; hydrogen bond O5-H···O9 1.95 Å | 0.47
4: C1-O2-C3-C4 -178°; O2-C3-C4-O5 -179°; C3-C4-O5-H16 81°; C3-C4-C6-C7 -60°; C4-C6-C7-N8 135°; hydrogen bond O5-H···O9 1.95 Å | 0.55
5: C1-O2-C3-C4 176°; O2-C3-C4-O5 -57°; C3-C4-O5-H16 44°; C3-C4-C6-C7 171°; C4-C6-C7-N8 44°; hydrogen bond O5-H···O2 2.19 Å; hydrogen bond N8-H···O5 2.03 Å | 3.15